Distorted molecules, calculated forces (kJ/mol/Å, ±0.9) and positions (Å). Atoms in the order of the SMILES, hydrogens last

CC#CCC(=O)/C=C(/O)Cl

Energy above the relaxed shape: 912.5 kJ/mol

{"atoms": ["C", "C", "C", "C", "C", "O", "C", "C", "O", "Cl", "H", "H", "H", "H", "H", "H", "H"],
 "forces": [[380.7, -195.7, 660.7], [-1052.0, -749.2, 517.8], [1246.5, 901.2, -527.7], [-166.3, -701.8, 29.4], [-857.2, 366.0, 511.5], [665.4, -111.9, -105.0], [708.0, -413.1, -338.9], [-1471.6, 1260.4, 1389.0], [1421.7, -463.6, -491.8], [185.9, -25.8, 1.6], [-101.2, 493.4, -26.1], [-248.0, -6.6, -116.7], [191.0, -140.8, -638.5], [-157.5, 89.6, 34.7], [-109.8, 153.0, -196.4], [-376.5, 8.3, -74.3], [-259.0, -463.2, -629.4]],
 "positions": [[2.266, 2.538, 0.283], [1.333, 1.685, 0.847], [0.25, 0.916, 1.369], [-0.879, 0.251, 1.587], [-1.523, -0.585, 0.213], [-2.92, -0.449, 0.306], [-0.759, -1.185, -0.707], [-0.944, -2.19, -1.746], [-0.315, -2.747, -2.442], [-2.848, -2.345, -2.068], [2.14, 3.472, 0.542], [3.385, 2.426, 0.938], [2.584, 2.11, -0.504], [-1.656, 0.78, 2.026], [-0.57, -0.613, 2.425], [0.541, -1.13, -0.448], [-0.527, -3.231, -3.107]]}

Bond to hydrogen, length, relaxed length, force on H away from its neighbour:
C1–H11 0.977 1.089 477.6
C1–H12 1.301 1.088 -271.4
C1–H13 0.951 1.088 655.9
C4–H14 1.037 1.089 178.3
C4–H15 1.243 1.094 -266.1
C7–H16 1.327 1.081 -383.1
O9–H17 0.849 0.961 821.4

O=C(O)C/C=C/C=C/Cl

Energy above the relaxed shape: 138.0 kJ/mol

{"atoms": ["O", "C", "O", "C", "C", "C", "C", "C", "Cl", "H", "H", "H", "H", "H", "H", "H"],
 "forces": [[-19.7, 38.7, 362.9], [-113.3, -208.8, -562.0], [51.9, 63.3, 302.5], [-496.5, -216.1, -320.8], [686.2, 61.4, 26.4], [-80.5, -73.2, -113.4], [-375.4, 182.8, 275.4], [387.0, -266.8, -319.9], [-48.5, 6.8, 15.0], [98.1, 99.3, -144.1], [0.7, 60.3, 95.3], [55.5, -73.4, 69.4], [-96.9, 156.9, 169.6], [-16.8, 105.3, 116.6], [32.4, -103.3, -137.2], [-64.0, 167.0, 164.7]],
 "positions": [[-2.361, -0.876, 1.604], [-2.3, -0.997, 0.465], [-3.179, -1.923, -0.315], [-1.396, -0.309, -0.549], [-0.433, 0.474, 0.003], [0.904, 0.31, -0.302], [2.001, 1.062, 0.301], [3.249, 0.975, 0.018], [4.605, 1.802, 0.686], [-3.707, -2.405, 0.404], [-1.082, -1.059, -1.326], [-2.126, 0.338, -1.153], [-0.587, 1.105, 0.795], [1.155, -0.444, -1.124], [1.708, 1.781, 1.155], [3.593, 0.2, -0.805]]}

Bond to hydrogen, length, relaxed length, force on H away from its neighbour:
O3–H10 1.014 0.965 -200.5
C4–H11 1.125 1.089 -105.9
C4–H12 1.147 1.094 -113.2
C5–H13 1.024 1.084 242.4
C6–H14 1.143 1.085 -157.0
C7–H15 1.154 1.083 -174.1
C8–H16 1.182 1.079 -242.9